Bond dissociation enthalpy by substituent (calculated, isolated molecules, 298.15 K, ±0.02 eV)

substituent	molecule	product	bond dissociation enthalpy (eV)
acetamido	CC(=O)NCC(=N)OCP(C)C	CC(=O)NCC(=N)[O] + [CH2]P(C)C	3.182
dimethylphosphino	CP(C)COC(=N)CP(C)C	[CH2]P(C)C + CP(C)CC(=N)[O]	3.064
H	CC(=N)OCP(C)C	CC(=N)[O] + [CH2]P(C)C	3.167
bromo	CP(C)COC(=N)CBr	[CH2]P(C)C + N=C([O])CBr	3.285
vinyl	C=CCC(=N)OCP(C)C	C=CCC(=N)[O] + [CH2]P(C)C	3.227
cyclopropyl	CP(C)COC(=N)CC1CC1	[CH2]P(C)C + N=C([O])CC1CC1	3.185
phenyl	CP(C)COC(=N)Cc1ccccc1	[CH2]P(C)C + N=C([O])Cc1ccccc1	3.222
4-methoxyphenyl	COc1ccc(CC(=N)OCP(C)C)cc1	COc1ccc(CC(=N)[O])cc1 + [CH2]P(C)C	3.246